Relaxed molecules: calculated positions (bohr); atoms in the order of the SMILES, hydrogens last

atom x y z
C1 0.200 4.032 4.128
C2 -1.380 2.478 2.298
C3 0.086 0.304 1.044
N4 1.067 -1.386 2.970
C5 2.110 1.441 -0.539
N6 3.690 2.357 -1.744
C7 -1.773 -1.159 -0.630
S8 -0.544 -3.627 -2.591
C9 0.490 -2.123 -5.380
O10 -2.655 -5.194 -3.233
O11 1.626 -4.702 -1.360
H12 -0.897 5.624 4.828
H13 1.884 4.783 3.209
H14 0.776 2.920 5.759
H15 -2.975 1.619 3.282
H16 -2.127 3.693 0.810
H17 1.930 -2.885 2.144
H18 2.352 -0.485 4.059
H19 -2.835 0.103 -1.864
H20 -3.093 -2.148 0.605
H21 1.216 -3.643 -6.557
H22 -1.121 -1.231 -6.289
H23 1.973 -0.773 -4.947

Bonds of each atom but hydrogen, with their lengths:
C1: C2 2.874, H12 2.056, H13 2.060, H14 2.056
C2: C1 2.874, C3 2.907, H15 2.062, H16 2.061
C3: C2 2.907, N4 2.744, C5 2.810, C7 2.898
N4: C3 2.744, H17 1.917, H18 1.910
C5: C3 2.810, N6 2.188
N6: C5 2.188
C7: C3 2.898, S8 3.383, H19 2.060, H20 2.061
S8: C7 3.383, C9 3.333, O10 2.706, O11 2.717
C9: S8 3.333, H21 2.055, H22 2.054, H23 2.052
O10: S8 2.706
O11: S8 2.717

Double bonds: S8=O10, S8=O11
Triple bond: C5#N6

SMILES: CC[C@](N)(C#N)CS(C)(=O)=O

atom x y z
C1 5.203 1.974 4.273
C2 3.006 0.752 4.553
C3 1.005 0.872 2.698
C4 -1.328 -0.127 2.523
C5 -1.912 1.124 0.006
C6 -2.423 -0.542 -2.125
C7 -2.827 -1.952 -3.871
C8 -3.323 -3.660 -5.981
C9 0.834 2.242 0.190
H10 5.562 3.115 2.616
H11 6.674 1.865 5.682
H12 2.666 -0.385 6.222
H13 -2.433 -1.375 3.703
H14 -3.362 2.584 0.126
H15 -4.978 -3.052 -7.041
H16 -3.665 -5.572 -5.303
H17 -1.720 -3.714 -7.269
H18 2.098 1.547 -1.276
H19 0.920 4.297 0.274

Bonds of each atom but hydrogen, with their lengths:
C1: C2 2.530, H10 2.044, H11 2.040
C2: C1 2.530, C3 2.731, H12 2.048
C3: C2 2.731, C4 2.544, C9 2.863
C4: C3 2.544, C5 2.871, H13 2.042
C5: C4 2.871, C6 2.753, C9 2.971, H14 2.061
C6: C5 2.753, C7 2.280
C7: C6 2.280, C8 2.760
C8: C7 2.760, H15 2.057, H16 2.057, H17 2.057
C9: C3 2.863, C5 2.971, H18 2.057, H19 2.059

Double bonds: C1=C2, C3=C4
Triple bond: C6#C7

SMILES: C=CC1=C[C@H](C#CC)C1

atom x y z
C1 -5.807 -1.727 0.693
O2 -3.723 -0.194 1.495
C3 -1.467 -0.968 0.653
O4 -1.175 -2.801 -0.671
C5 0.613 0.726 1.590
C6 3.138 0.038 0.441
F7 4.998 1.345 1.802
C8 3.420 0.804 -2.297
O9 3.018 3.424 -2.638
H10 -5.622 -3.627 1.448
H11 -7.478 -0.810 1.438
H12 -5.876 -1.817 -1.356
H13 0.716 0.548 3.639
H14 0.135 2.680 1.163
H15 3.519 -1.973 0.652
H16 5.295 0.247 -2.954
H17 2.012 -0.182 -3.424
H18 4.288 4.293 -1.681

Bonds of each atom but hydrogen, with their lengths:
C1: O2 2.709, H10 2.053, H11 2.046, H12 2.052
O2: C1 2.709, C3 2.529
C3: O2 2.529, O4 2.280, C5 2.841
O4: C3 2.280
C5: C3 2.841, C6 2.858, H13 2.059, H14 2.056
C6: C5 2.858, F7 2.650, C8 2.857, H15 2.058
F7: C6 2.650
C8: C6 2.857, O9 2.673, H16 2.063, H17 2.055
O9: C8 2.673, H18 1.812

Double bond: C3=O4

SMILES: COC(=O)C[C@H](F)CO

atom x y z
C1 -5.257 2.162 -9.414
C2 -3.653 1.149 -7.411
C3 -2.313 0.320 -5.756
C4 -0.806 -0.706 -3.779
C5 1.565 0.099 -3.396
O6 3.225 -0.741 -1.624
C7 2.537 -2.909 -0.253
O8 0.531 -2.525 1.417
C9 0.990 -1.152 3.571
C10 -0.946 -1.185 5.353
C11 -0.668 0.134 7.600
C12 1.538 1.487 8.084
C13 3.449 1.513 6.290
C14 3.193 0.208 4.015
H15 -4.597 4.020 -9.999
H16 -5.245 0.928 -11.060
H17 -7.199 2.349 -8.765
H18 -1.655 -2.112 -2.562
H19 2.400 1.575 -4.531
H20 4.235 -3.476 0.759
H21 1.904 -4.381 -1.545
H22 -2.636 -2.254 4.946
H23 -2.173 0.099 8.978
H24 1.755 2.512 9.836
H25 5.161 2.574 6.634
H26 4.668 0.312 2.611

Bonds of each atom but hydrogen, with their lengths:
C1: C2 2.759, H15 2.057, H16 2.057, H17 2.056
C2: C1 2.759, C3 2.285
C3: C2 2.285, C4 2.689
C4: C3 2.689, C5 2.533, H18 2.044
C5: C4 2.533, O6 2.569, H19 2.041
O6: C5 2.569, C7 2.656
C7: O6 2.656, O8 2.638, H20 2.056, H21 2.058
O8: C7 2.638, C9 2.595
C9: O8 2.595, C10 2.631, C14 2.627
C10: C9 2.631, C11 2.620, H22 2.041
C11: C10 2.620, C12 2.633, H23 2.041
C12: C11 2.633, C13 2.621, H24 2.041
C13: C12 2.621, C14 2.635, H25 2.043
C14: C9 2.627, C13 2.635, H26 2.039

Double bond: C4=C5
Triple bond: C2#C3
Aromatic bonds: C9:C10, C9:C14, C10:C11, C11:C12, C12:C13, C13:C14

SMILES: CC#C/C=C/OCOc1ccccc1

atom x y z
O1 3.635 4.095 -3.317
C2 1.440 4.496 -3.749
O3 0.655 5.952 -5.678
C4 -0.776 3.503 -2.268
C5 -0.047 1.891 -0.015
O6 -0.734 2.470 2.085
C7 1.490 -0.465 -0.508
C8 1.427 -2.252 1.724
C9 -1.167 -3.277 2.173
O10 -2.967 -2.923 0.800
C11 -1.551 -4.929 4.528
O12 0.138 -5.465 5.936
O13 -3.927 -5.703 4.805
H14 2.158 6.545 -6.526
H15 -1.950 2.390 -3.550
H16 -1.904 5.093 -1.615
H17 3.418 0.142 -0.910
H18 0.787 -1.379 -2.217
H19 2.041 -1.328 3.461
H20 2.697 -3.854 1.457
H21 -4.870 -5.004 3.393

Bonds of each atom but hydrogen, with their lengths:
O1: C2 2.273
C2: O1 2.273, O3 2.541, C4 2.844
O3: C2 2.541, H14 1.825
C4: C2 2.844, C5 2.865, H15 2.064, H16 2.056
C5: C4 2.865, O6 2.284, C7 2.856
O6: C5 2.284
C7: C5 2.856, C8 2.860, H17 2.061, H18 2.062
C8: C7 2.860, C9 2.825, H19 2.061, H20 2.062
C9: C8 2.825, O10 2.291, C11 2.902
O10: C9 2.291
C11: C9 2.902, O12 2.263, O13 2.514
O12: C11 2.263
O13: C11 2.514, H21 1.836

Double bonds: O1=C2, C5=O6, C9=O10, C11=O12

SMILES: O=C(O)CC(=O)CCC(=O)C(=O)O

atom x y z
C1 3.051 -4.114 2.695
C2 4.654 -2.455 1.688
C3 4.676 0.315 2.309
C4 3.863 1.898 0.087
C5 5.398 3.528 -1.071
C6 1.223 1.488 -0.837
O7 -0.457 1.888 1.224
C8 -2.931 1.444 0.744
C9 -3.996 0.703 -1.422
C10 -6.787 0.232 -1.594
N11 -7.515 -2.405 -2.025
H12 1.665 -3.531 4.078
H13 3.090 -6.086 2.166
H14 6.014 -3.083 0.288
H15 6.572 0.896 2.881
H16 3.399 0.661 3.888
H17 7.331 3.779 -0.461
H18 4.754 4.645 -2.655
H19 0.767 2.790 -2.375
H20 0.990 -0.452 -1.517
H21 -4.057 1.790 2.417
H22 -2.877 0.358 -3.098
H23 -7.692 0.866 0.147
H24 -7.609 1.346 -3.121
H25 -6.850 -2.994 -3.718
H26 -6.673 -3.512 -0.713

Bonds of each atom but hydrogen, with their lengths:
C1: C2 2.517, H12 2.043, H13 2.042
C2: C1 2.517, C3 2.839, H14 2.050
C3: C2 2.839, C4 2.847, H15 2.064, H16 2.060
C4: C3 2.847, C5 2.521, C6 2.827
C5: C4 2.521, H17 2.042, H18 2.042
C6: C4 2.827, O7 2.689, H19 2.066, H20 2.069
O7: C6 2.689, C8 2.559
C8: O7 2.559, C9 2.525, H21 2.046
C9: C8 2.525, C10 2.836, H22 2.045
C10: C9 2.836, N11 2.769, H23 2.062, H24 2.061
N11: C10 2.769, H25 1.912, H26 1.912

Double bonds: C1=C2, C4=C5, C8=C9

SMILES: C=CCC(=C)CO/C=C/CN

atom x y z
O1 -1.549 4.578 3.121
C2 -1.550 3.083 1.422
N3 -3.406 1.961 0.016
C4 -1.721 0.178 -1.334
Si5 -2.143 -3.234 -0.366
C6 0.494 1.638 -0.083
O7 2.157 0.229 1.471
C8 4.437 -0.240 0.452
F9 5.778 1.862 0.088
F10 4.250 -1.378 -1.802
F11 5.691 -1.731 1.998
H12 -5.297 2.035 0.184
H13 -1.791 0.421 -3.381
H14 -0.148 -4.808 -1.502
H15 -4.637 -4.047 -1.318
H16 -2.105 -3.395 2.410
H17 1.534 2.852 -1.376

Bonds of each atom but hydrogen, with their lengths:
O1: C2 2.263
C2: O1 2.263, N3 2.585, C6 2.921
N3: C2 2.585, C4 2.800, H12 1.900
C4: N3 2.800, Si5 3.572, C6 2.933, H13 2.063
Si5: C4 3.572, H14 2.784, H15 2.791, H16 2.781
C6: C2 2.921, C4 2.933, O7 2.677, H17 2.056
O7: C6 2.677, C8 2.541
C8: O7 2.541, F9 2.520, F10 2.532, F11 2.487
F9: C8 2.520
F10: C8 2.532
F11: C8 2.487

Double bond: O1=C2

SMILES: O=C1N[C@H]([SiH3])[C@@H]1OC(F)(F)F

atom x y z
C1 5.691 -2.532 2.746
O2 4.237 -0.525 3.837
C3 1.761 -0.780 3.663
N4 0.693 -2.637 2.577
C5 -1.944 -2.668 2.686
O6 -3.173 -2.371 4.592
C7 -3.210 -3.310 0.189
O8 -1.858 -2.478 -1.947
C9 -1.604 0.070 -2.243
C10 -2.768 1.866 -0.712
C11 -2.358 4.427 -1.195
C12 -0.822 5.199 -3.171
C13 0.326 3.378 -4.694
C14 -0.056 0.832 -4.236
H15 7.648 -1.986 3.003
H16 5.230 -2.724 0.754
H17 5.290 -4.300 3.708
H18 0.766 0.799 4.520
H19 -3.294 -5.361 0.033
H20 -5.135 -2.572 0.226
H21 -3.986 1.327 0.833
H22 -3.265 5.814 -0.001
H23 -0.517 7.184 -3.529
H24 1.525 3.950 -6.244
H25 0.823 -0.602 -5.394

Bonds of each atom but hydrogen, with their lengths:
C1: O2 2.708, H15 2.048, H16 2.054, H17 2.052
O2: C1 2.708, C3 2.495
C3: O2 2.495, N4 2.402, H18 2.054
N4: C3 2.402, C5 2.639
C5: N4 2.639, O6 2.287, C7 2.872
O6: C5 2.287
C7: C5 2.872, O8 2.661, H19 2.059, H20 2.062
O8: C7 2.661, C9 2.578
C9: O8 2.578, C10 2.631, C14 2.636
C10: C9 2.631, C11 2.638, H21 2.040
C11: C10 2.638, C12 2.619, H22 2.043
C12: C11 2.619, C13 2.637, H23 2.040
C13: C12 2.637, C14 2.615, H24 2.041
C14: C9 2.636, C13 2.615, H25 2.042

Double bonds: C3=N4, C5=O6
Aromatic bonds: C9:C10, C9:C14, C10:C11, C11:C12, C12:C13, C13:C14

SMILES: CO/C=N/C(=O)COc1ccccc1